Computed proton affinities of NC(=O)CC(=O)OCC=O (gas phase, 298.15 K, ±2 kJ/mol)

ion formed: atom; proton affinity (kJ/mol)
NC(=[OH+])CC(=O)OCC=O: O; 897